# Effects of one substituent, calculated (gas phase)

## Length of the C-C bond

substituent	molecule	length of the C-C bond (Å)
nitro	O=C(O)CC(=O)[N+](=O)[O-]	1.499
fluoro	O=C(O)CC(=O)F	1.499
phenoxy	O=C(O)CC(=O)Oc1ccccc1	1.505
formyl	O=CC(=O)CC(=O)O	1.507
H	O=CCC(=O)O	1.509
trifluoromethyl	O=C(O)CC(=O)C(F)(F)F	1.509
acetoxy	CC(=O)OC(=O)CC(=O)O	1.509
acetyl	CC(=O)C(=O)CC(=O)O	1.509
methoxycarbonyl	COC(=O)C(=O)CC(=O)O	1.509
mercapto	O=C(O)CC(=O)S	1.511
fluoromethyl	O=C(O)CC(=O)CF	1.511
methyl	CC(=O)CC(=O)O	1.511
difluoromethyl	O=C(O)CC(=O)C(F)F	1.511
ethyl	CCC(=O)CC(=O)O	1.512
4-fluorophenyl	O=C(O)CC(=O)c1ccc(F)cc1	1.512
2-thienyl	O=C(O)CC(=O)c1cccs1	1.512
methylthio	CSC(=O)CC(=O)O	1.513
isopropenyl	C=C(C)C(=O)CC(=O)O	1.513
cyclobutyl	O=C(O)CC(=O)C1CCC1	1.513
propargyl	C#CCC(=O)CC(=O)O	1.514
aminomethyl	NCC(=O)CC(=O)O	1.515
4-aminophenyl	Nc1ccc(C(=O)CC(=O)O)cc1	1.515
tert-butyl	CC(C)(C)C(=O)CC(=O)O	1.515
2-oxopropyl	CC(=O)CC(=O)CC(=O)O	1.517
4-nitrophenyl	O=C(O)CC(=O)c1ccc([N+](=O)[O-])cc1	1.522
amino	NC(=O)CC(=O)O	1.524

substituent	molecule	length of the C-C bond (Å)
H	CC(=O)Nc1cccc(C2CC2)c1	1.511
tert-butyl	CC(C)(C)CC(=O)Nc1cccc(C2CC2)c1	1.514
isopropyl	CC(C)CC(=O)Nc1cccc(C2CC2)c1	1.516
cyclopropyl	O=C(CC1CC1)Nc1cccc(C2CC2)c1	1.517
hydroxymethyl	O=C(CCO)Nc1cccc(C2CC2)c1	1.517
fluoro	O=C(CF)Nc1cccc(C2CC2)c1	1.518
methoxy	COCC(=O)Nc1cccc(C2CC2)c1	1.518
ethyl	CCCC(=O)Nc1cccc(C2CC2)c1	1.519
methyl	CCC(=O)Nc1cccc(C2CC2)c1	1.520
bromo	O=C(CBr)Nc1cccc(C2CC2)c1	1.521
aminomethyl	NCCC(=O)Nc1cccc(C2CC2)c1	1.523
chloro	O=C(CCl)Nc1cccc(C2CC2)c1	1.523
hydroxy	O=C(CO)Nc1cccc(C2CC2)c1	1.523
dimethylamino	CN(C)CC(=O)Nc1cccc(C2CC2)c1	1.525
formyl	O=CCC(=O)Nc1cccc(C2CC2)c1	1.525
amino	NCC(=O)Nc1cccc(C2CC2)c1	1.525
mercapto	O=C(CS)Nc1cccc(C2CC2)c1	1.526
methylthio	CSCC(=O)Nc1cccc(C2CC2)c1	1.526
acetoxy	CC(=O)OCC(=O)Nc1cccc(C2CC2)c1	1.527
vinyl	C=CCC(=O)Nc1cccc(C2CC2)c1	1.527
trifluoromethyl	O=C(CC(F)(F)F)Nc1cccc(C2CC2)c1	1.527
methylsulfonyl	CS(=O)(=O)CC(=O)Nc1cccc(C2CC2)c1	1.527
acetyl	CC(=O)CC(=O)Nc1cccc(C2CC2)c1	1.528
methoxycarbonyl	COC(=O)CC(=O)Nc1cccc(C2CC2)c1	1.528
carboxy	O=C(O)CC(=O)Nc1cccc(C2CC2)c1	1.528
acetamido	CC(=O)NCC(=O)Nc1cccc(C2CC2)c1	1.529
carbamoyl	NC(=O)CC(=O)Nc1cccc(C2CC2)c1	1.530
ethynyl	C#CCC(=O)Nc1cccc(C2CC2)c1	1.531
nitro	O=C(C[N+](=O)[O-])Nc1cccc(C2CC2)c1	1.534
cyano	N#CCC(=O)Nc1cccc(C2CC2)c1	1.535

## Length of the C=O bond

substituent	molecule	length of the C=O bond (Å)
cyano	CC(C)(C)c1cccc(NC(=O)CC#N)c1	1.214
trifluoromethyl	CC(C)(C)c1cccc(NC(=O)CC(F)(F)F)c1	1.215
nitro	CC(C)(C)c1cccc(NC(=O)C[N+](=O)[O-])c1	1.215
methyl	CCC(=O)Nc1cccc(C(C)(C)C)c1	1.215
H	CC(=O)Nc1cccc(C(C)(C)C)c1	1.216
ethynyl	C#CCC(=O)Nc1cccc(C(C)(C)C)c1	1.216
vinyl	C=CCC(=O)Nc1cccc(C(C)(C)C)c1	1.216
fluoro	CC(C)(C)c1cccc(NC(=O)CF)c1	1.217
methylsulfonyl	CC(C)(C)c1cccc(NC(=O)CS(C)(=O)=O)c1	1.217
ethyl	CCCC(=O)Nc1cccc(C(C)(C)C)c1	1.217
chloro	CC(C)(C)c1cccc(NC(=O)CCl)c1	1.217
cyclopropyl	CC(C)(C)c1cccc(NC(=O)CC2CC2)c1	1.217
acetoxy	CC(=O)OCC(=O)Nc1cccc(C(C)(C)C)c1	1.217
methoxy	COCC(=O)Nc1cccc(C(C)(C)C)c1	1.217
methylthio	CSCC(=O)Nc1cccc(C(C)(C)C)c1	1.218
mercapto	CC(C)(C)c1cccc(NC(=O)CS)c1	1.218
dimethylamino	CN(C)CC(=O)Nc1cccc(C(C)(C)C)c1	1.218
isopropyl	CC(C)CC(=O)Nc1cccc(C(C)(C)C)c1	1.218
acetyl	CC(=O)CC(=O)Nc1cccc(C(C)(C)C)c1	1.218
bromo	CC(C)(C)c1cccc(NC(=O)CBr)c1	1.218
carbamoyl	CC(C)(C)c1cccc(NC(=O)CC(N)=O)c1	1.218
methoxycarbonyl	COC(=O)CC(=O)Nc1cccc(C(C)(C)C)c1	1.218
carboxy	CC(C)(C)c1cccc(NC(=O)CC(=O)O)c1	1.218
formyl	CC(C)(C)c1cccc(NC(=O)CC=O)c1	1.218
tert-butyl	CC(C)(C)CC(=O)Nc1cccc(C(C)(C)C)c1	1.218
amino	CC(C)(C)c1cccc(NC(=O)CN)c1	1.218
acetamido	CC(=O)NCC(=O)Nc1cccc(C(C)(C)C)c1	1.219
aminomethyl	CC(C)(C)c1cccc(NC(=O)CCN)c1	1.219
hydroxy	CC(C)(C)c1cccc(NC(=O)CO)c1	1.219
hydroxymethyl	CC(C)(C)c1cccc(NC(=O)CCO)c1	1.222